**Computed bond strengths (gas phase, 298.15 K, ±2 kJ/mol)**

CC(=O)OC1C=CNC=C1:

| bond | radicals formed | bond dissociation enthalpy (kJ/mol) |
| --- | --- | --- |
| C-O | CC([O])=O + [CH]1C=CNC=C1 | 273.6 |
| C-H | CC(=O)O[C]1C=CNC=C1 + [H] (hydrogen atom) | 334.0 |
| N-H | CC(=O)OC1C=C[N]C=C1 + [H] (hydrogen atom) | 364.4 |
| C-C | [CH3] (methyl radical) + O=[C]OC1C=CNC=C1 | 380.6 |
| C-H | [CH2]C(=O)OC1C=CNC=C1 + [H] (hydrogen atom) | 412.0 |
| C-O | C[C]=O (acetyl radical) + [O]C1C=CNC=C1 | 424.3 |
| C-H | CC(=O)OC1C=[C]NC=C1 + [H] (hydrogen atom) | 471.4 |
| C-H | CC(=O)OC1[C]=CNC=C1 + [H] (hydrogen atom) | 481.5 |

C=CC=CC(=C)C1CO1:

| bond | radicals formed | bond dissociation enthalpy (kJ/mol) |
| --- | --- | --- |
| C-C | C=[C]C=CC=C + [CH]1CO1 | 387.4 |
| C-H | C=CC=CC(=C)[C]1CO1 + [H] (hydrogen atom) | 400.7 |
| C-H | C=[C]C=CC(=C)C1CO1 + [H] (hydrogen atom) | 405.9 |
| C-H | C=C[C]=CC(=C)C1CO1 + [H] (hydrogen atom) | 429.3 |
| C-H | C=CC=CC(=C)C1[CH]O1 + [H] (hydrogen atom) | 435.5 |
| C-H | C=CC=[C]C(=C)C1CO1 + [H] (hydrogen atom) | 435.5 |
| C-H | [CH]=CC=CC(=C)C1CO1 + [H] (hydrogen atom) | 468.0 |
| C-H | [CH]=C(C=CC=C)C1CO1 + [H] (hydrogen atom) | 473.9 |
| C-C | [CH]=CC=C + C=[C]C1CO1 | 484.9 |
| C-C | [CH]=C (vinyl radical) + [CH]=CC(=C)C1CO1 | 488.0 |

NC(=O)c1ccnc(C2CC2)n1:

| bond | radicals formed | bond dissociation enthalpy (kJ/mol) |
| --- | --- | --- |
| C-C | N[C]=O + [c]1ccnc(C2CC2)n1 | 410.3 |
| C-H | NC(=O)c1ccnc([C]2CC2)n1 + [H] (hydrogen atom) | 431.9 |
| C-N | [NH2] (amino radical) + O=[C]c1ccnc(C2CC2)n1 | 442.8 |
| C-H | NC(=O)c1c[c]nc(C2CC2)n1 + [H] (hydrogen atom) | 447.0 |
| C-H | NC(=O)c1ccnc(C2[CH]C2)n1 + [H] (hydrogen atom) | 456.7 |
| C-C | NC(=O)c1ccn[c]n1 + [CH]1CC1 | 478.2 |
| N-H | [NH]C(=O)c1ccnc(C2CC2)n1 + [H] (hydrogen atom) | 488.6 |
| C-H | NC(=O)c1[c]cnc(C2CC2)n1 + [H] (hydrogen atom) | 490.5 |

COC1C=C1:

| bond | radicals formed | bond dissociation enthalpy (kJ/mol) |
| --- | --- | --- |
| C-O | [CH3] (methyl radical) + [O]C1C=C1 | 305.8 |
| C-O | C[O] (methoxy radical) + [CH]1C=C1 | 377.4 |
| C-H | [CH2]OC1C=C1 + [H] (hydrogen atom) | 401.3 |
| C-H | CO[C]1C=C1 + [H] (hydrogen atom) | 421.4 |
| C-H | COC1[C]=C1 + [H] (hydrogen atom) | 446.0 |

O=c1cc(-c2ccccc2)oc2ccccc12:

| bond | radicals formed | bond dissociation enthalpy (kJ/mol) |
| --- | --- | --- |
| C-H | O=c1cc(-c2[c]cccc2)oc2ccccc12 + [H] (hydrogen atom) | 469.2 |
| C-H | O=c1cc(-c2c[c]ccc2)oc2ccccc12 + [H] (hydrogen atom) | 472.1 |
| C-H | O=c1cc(-c2cc[c]cc2)oc2ccccc12 + [H] (hydrogen atom) | 472.2 |
| C-H | O=c1cc(-c2ccccc2)oc2c[c]ccc12 + [H] (hydrogen atom) | 473.0 |
| C-H | O=c1cc(-c2ccccc2)oc2cc[c]cc12 + [H] (hydrogen atom) | 475.0 |
| C-H | O=c1cc(-c2ccccc2)oc2[c]cccc12 + [H] (hydrogen atom) | 481.3 |
| C-H | O=c1cc(-c2ccccc2)oc2ccc[c]c12 + [H] (hydrogen atom) | 482.7 |
| C-H | O=c1[c]c(-c2ccccc2)oc2ccccc12 + [H] (hydrogen atom) | 483.1 |
| C-C | O=c1c[c]oc2ccccc12 + [c]1ccccc1 (phenyl radical) | 500.5 |

C[Si](C)(C)C1CC1[N+](=O)[O-]:

| bond | radicals formed | bond dissociation enthalpy (kJ/mol) |
| --- | --- | --- |
| C-N | C[Si](C)(C)C1[CH]C1 + O=[N+][O-] | 297.3 |
| C-Si | [CH3] (methyl radical) + C[Si](C)C1CC1[N+](=O)[O-] | 391.3 |
| C-H | [CH2][Si](C)(C)C1CC1[N+](=O)[O-] + [H] (hydrogen atom) | 423.2 |
| C-Si | C[Si](C)C + O=[N+]([O-])C1[CH]C1 | 425.3 |
| C-H | C[Si](C)(C)[C]1CC1[N+](=O)[O-] + [H] (hydrogen atom) | 426.3 |
| C-H | C[Si](C)(C)C1[CH]C1[N+](=O)[O-] + [H] (hydrogen atom) | 451.2 |
| C-H | C[Si](C)(C)C1C[C]1[N+](=O)[O-] + [H] (hydrogen atom) | 458.1 |